**Computed proton affinities (gas phase, 298.15 K, from a machine-learned potential, ±0.02 eV)**

C=CC([SiH3])SC#N:

ion formed: atom | proton affinity (eV)
- C=CC([SiH3])SC#[NH+]: N | 8.449
- C=CC([SiH3])[SH+]C#N: S | 7.401

C#CC=CSC(C=C)C1CCC1:

- C#CC=C[SH+]C(C=C)C1CCC1: S | 8.725